Computed bond lengths and angles of C[C@H]1CCC[C@@H]1CC(=O)c1nnc[nH]1 (isolated molecules, atoms numbered as in the SMILES, hydrogens last)

bond: length (Å)
- C1-C2: 1.517
- C2-C3: 1.528
- C3-C4: 1.540
- C4-C5: 1.546
- C5-C6: 1.533
- C6-C7: 1.531
- C7-C8: 1.498
- C8=O9: 1.217
- C8-C10: 1.478
- C10:N11: 1.312
- N11:N12: 1.375
- N12:C13: 1.312
- C13:N14: 1.353
- C6-C2: 1.530
- N14:C10: 1.359

angle: value (degrees)
- C1-C2-C3: 114.1
- C1-C2-C6: 114.6
- C3-C2-C6: 101.8
- C2-C3-C4: 105.1
- C3-C4-C5: 105.6
- C4-C5-C6: 105.4
- C5-C6-C7: 113.9
- C5-C6-C2: 103.5
- C7-C6-C2: 113.6
- C6-C7-C8: 110.9
- C7-C8-O9: 124.3
- C7-C8-C10: 117.3
- O9-C8-C10: 118.3
- C8-C10-N11: 127.9